A relaxed molecule, calculated positions (Å). Atoms in no particular order

18
C5H10O3
O -1.99 -1.59 -0.48
O -3.41 -1.56 -0.29
H 2.62 -0.29 -0.14
H 2.30 1.04 -1.26
H 0.89 -0.83 1.70
C 0.66 0.60 0.09
C -0.03 -0.36 -0.88
C 2.14 0.69 -0.24
H 0.92 0.85 2.22
H 2.65 1.38 0.43
H 0.15 -0.05 -1.91
O -2.24 0.62 -0.69
H 0.21 1.58 -0.04
H -3.57 -0.60 -0.38
C 0.45 0.15 1.53
H -0.61 0.10 1.79
H 0.35 -1.37 -0.76
C -1.51 -0.35 -0.68

Bonds of each atom but hydrogen, with their lengths:
O1: O2 1.43, C18 1.34
O2: O1 1.43, H14 0.98
C6: C7 1.53, C8 1.52, H13 1.09, C15 1.52
C7: C6 1.53, H11 1.09, H17 1.09, C18 1.49
C8: H3 1.10, H4 1.09, C6 1.52, H10 1.09
O12: C18 1.21
C15: H5 1.09, C6 1.52, H9 1.09, H16 1.09
C18: O1 1.34, C7 1.49, O12 1.21

Double bond: O12=C18

SMILES: CC(C)CC(=O)OO

Atoms in the order of the SMILES: C15, C6, C8, C7, C18, O12, O1, O2